Tautomeric equilibria, calculated (gas phase, 298.15 K, ±2 kJ/mol)

tautomer A	tautomer B	ΔH (A to B) (kJ/mol)	ΔG (A to B) (kJ/mol)
CC(=O)NC1CCCC(C(=O)O)O1	CC(=O)NC1CCCC(=C(O)O)O1	88.5	89.8
CC(=O)NC1CCCC(C(=O)O)O1	CC(O)=NC1CCCC(=C(O)O)O1	153.4	156.3
CC(=O)NC1CCCC(C(=O)O)O1	C=C(O)NC1CCCC(=C(O)O)O1	199.9	201.3
CC(=O)NC1CCCC(C(=O)O)O1	C=C(O)NC1CCCC(C(=O)O)O1	106.3	109.7
NC(=O)C1CCCNC1	N=C(O)C1CCCNC1	47.0	48.9
NC(=O)C1CCCNC1	NC(O)=C1CCCNC1	112.6	110.0
CC(=[N+]=[N-])c1ccc(N)cc1	C=C([NH+]=[N-])c1ccc(N)cc1	140.8	141.3
CC(=[N+]=[N-])c1ccc(N)cc1	CC([NH+]=[N-])=C1C=CC(=N)C=C1	204.9	202.2